**Conformers, computed (gas phase, atoms numbered as in the SMILES, hydrogens last, ±0.4 kJ/mol)**

CS/C=C/C=C/C=C\C(F)(F)F

| conformer | shape | relative energy (kJ/mol) |
| --- | --- | --- |
| 1 | C1-S2-C3-C4 -160°; C3-C4-C5-C6 180°; C5-C6-C7-C8 180°; C7-C8-C9-F10 -19° | 0.00 |
| 2 | C1-S2-C3-C4 -180°; C3-C4-C5-C6 179°; C5-C6-C7-C8 -180°; C7-C8-C9-F10 0° | 0.35 |
| 3 | C1-S2-C3-C4 -153°; C3-C4-C5-C6 24°; C5-C6-C7-C8 178°; C7-C8-C9-F10 -59° | 9.27 |
| 4 | C1-S2-C3-C4 -173°; C3-C4-C5-C6 -180°; C5-C6-C7-C8 33°; C7-C8-C9-F10 40° | 15.83 |
| 5 | C1-S2-C3-C4 -151°; C3-C4-C5-C6 31°; C5-C6-C7-C8 38°; C7-C8-C9-F10 38° | 27.94 |

CS/C=C/C=C\C=C/C(F)(F)F

| conformer | shape | relative energy (kJ/mol) |
| --- | --- | --- |
| 1 | C1-S2-C3-C4 165°; C3-C4-C5-C6 -179°; C5-C6-C7-C8 179°; C7-C8-C9-F10 62° | 0.00 |
| 2 | C1-S2-C3-C4 -179°; C3-C4-C5-C6 180°; C5-C6-C7-C8 -180°; C7-C8-C9-F10 121° | 2.79 |
| 3 | C1-S2-C3-C4 -151°; C3-C4-C5-C6 38°; C5-C6-C7-C8 -170°; C7-C8-C9-F10 174° | 11.34 |

O=S(=O)(Nc1cccc2c1CCC2)c1ccc2cncnc2c1

| conformer | shape | relative energy (kJ/mol) |
| --- | --- | --- |
| 1 | O1-S2-N4-C5 54°; S2-N4-C5-C6 -74°; O1-S2-C14-C15 150° | 0.00 |
| 2 | O1-S2-N4-C5 -58°; S2-N4-C5-C6 71°; O1-S2-C14-C15 31° | 1.08 |
| 3 | O1-S2-N4-C5 172°; S2-N4-C5-C6 74°; O1-S2-C14-C15 -16° | 1.88 |
| 4 | O1-S2-N4-C5 56°; S2-N4-C5-C6 98°; O1-S2-C14-C15 160° | 5.78 |

O=S(=O)(c1cccc(/C=N/O)c1)[C@@H]1COC[C@@H]2CCCCC[C@@H]2C1

| conformer | shape | relative energy (kJ/mol) |
| --- | --- | --- |
| 1 | O1-S2-C4-C5 13°; C7-C8-C9-N10 3°; C9-N10-O11-H29 180°; O1-S2-C13-C14 76° | 0.00 |
| 2 | O1-S2-C4-C5 12°; C7-C8-C9-N10 176°; C9-N10-O11-H29 -180°; O1-S2-C13-C14 75° | 0.87 |
| 3 | O1-S2-C4-C5 -25°; C7-C8-C9-N10 -178°; C9-N10-O11-H29 -180°; O1-S2-C13-C14 -174° | 3.37 |

CCc1noc(C(=O)c2nc(/C=N\O)ns2)n1

| conformer | shape | relative energy (kJ/mol) |
| --- | --- | --- |
| 1 | C1-C2-C3-N4 117°; O5-C6-C7-O8 0°; C6-C7-C9-N10 180°; N10-C11-C12-N13 0°; C12-N13-O14-H24 0°; hydrogen bond O14-H···N10 1.82 Å | 0.00 |
| 2 | C1-C2-C3-N4 -123°; O5-C6-C7-O8 -12°; C6-C7-C9-N10 -6°; N10-C11-C12-N13 3°; C12-N13-O14-H24 0°; hydrogen bond O14-H···N10 1.79 Å | 1.18 |
| 3 | C1-C2-C3-N4 -122°; O5-C6-C7-O8 -9°; C6-C7-C9-N10 -6°; N10-C11-C12-N13 2°; C12-N13-O14-H24 0°; hydrogen bond O14-H···N10 1.79 Å | 1.19 |
| 4 | C1-C2-C3-N4 117°; O5-C6-C7-O8 -1°; C6-C7-C9-N10 2°; N10-C11-C12-N13 -179°; C12-N13-O14-H24 0°; hydrogen bond O14-H···N15 1.82 Å | 8.61 |

C[C@@](CS(=O)(=O)c1cncs1)([C@@H](Cl)Br)n1ccnc1

| conformer | shape | relative energy (kJ/mol) |
| --- | --- | --- |
| 1 | C1-C2-C3-S4 -51°; C2-C3-S4-O5 51°; C3-S4-C7-C8 -89°; C1-C2-C12-Cl13 180°; C1-C2-N15-C16 160° | 0.00 |
| 2 | C1-C2-C3-S4 -59°; C2-C3-S4-O5 176°; C3-S4-C7-C8 104°; C1-C2-C12-Cl13 67°; C1-C2-N15-C16 -9° | 3.17 |
| 3 | C1-C2-C3-S4 51°; C2-C3-S4-O5 -85°; C3-S4-C7-C8 99°; C1-C2-C12-Cl13 68°; C1-C2-N15-C16 168° | 3.80 |
| 4 | C1-C2-C3-S4 -57°; C2-C3-S4-O5 42°; C3-S4-C7-C8 102°; C1-C2-C12-Cl13 -179°; C1-C2-N15-C16 169° | 4.45 |
| 5 | C1-C2-C3-S4 -176°; C2-C3-S4-O5 -162°; C3-S4-C7-C8 71°; C1-C2-C12-Cl13 -66°; C1-C2-N15-C16 47° | 5.16 |